## Conformers (computed, gas phase, atoms numbered as in the SMILES, hydrogens last, from a machine-learned potential, ±0.4 kJ/mol)

### C=C[C@@H](OC/C=C\OC(F)(F)F)C1CCC1

conformer	shape	ΔE (kJ/mol)
1	C1-C2-C3-O4 124°; C2-C3-O4-C5 -69°; C3-O4-C5-C6 -179°; O4-C5-C6-C7 134°; C6-C7-O8-C9 -169°	0.00
2	C1-C2-C3-O4 121°; C2-C3-O4-C5 -72°; C3-O4-C5-C6 180°; O4-C5-C6-C7 135°; C6-C7-O8-C9 -169°	0.76
3	C1-C2-C3-O4 -14°; C2-C3-O4-C5 -80°; C3-O4-C5-C6 175°; O4-C5-C6-C7 135°; C6-C7-O8-C9 -171°	2.12
4	C1-C2-C3-O4 123°; C2-C3-O4-C5 -70°; C3-O4-C5-C6 -177°; O4-C5-C6-C7 -141°; C6-C7-O8-C9 163°	2.31
5	C1-C2-C3-O4 131°; C2-C3-O4-C5 -101°; C3-O4-C5-C6 69°; O4-C5-C6-C7 -118°; C6-C7-O8-C9 160°	4.92

### C#CC[C@@](O)(CC(C)(C)C)OC

conformer	shape	ΔE (kJ/mol)
1	C2-C3-C4-O5 171°; C3-C4-O5-H16 172°; C3-C4-C6-C7 169°; C4-C6-C7-C8 45°; C3-C4-O11-C12 52°	0.00
2	C2-C3-C4-O5 175°; C3-C4-O5-H16 177°; C3-C4-C6-C7 -168°; C4-C6-C7-C8 -168°; C3-C4-O11-C12 52°	7.32
3	C2-C3-C4-O5 37°; C3-C4-O5-H16 -34°; C3-C4-C6-C7 169°; C4-C6-C7-C8 164°; C3-C4-O11-C12 64°	8.10